# Electron affinities of radicals, calculated (isolated molecules, 298.15 K, ±2 kJ/mol)

radical,anion,electron affinity (kJ/mol)
CO[CH]C(=O)C=CCOC,CO[CH-]C(=O)C=CCOC,162.3
O=C[CH]Nc1cccc(F)c1,O=C[CH-]Nc1cccc(F)c1,167.1
CC(=O)[C]1COC(F)C1,CC(=O)[C-]1COC(F)C1,181.3
C#C[CH]C(=O)N(C)CC=C,C#C[CH-]C(=O)N(C)CC=C,189.3
[CH2]C(=O)NCC(O)COC(C)=O,[CH2-]C(=O)NCC(O)COC(C)=O,206.7
Cc1cccc(S(=O)(=O)N[CH]C(=O)O)c1,Cc1cccc(S(=O)(=O)N[CH-]C(=O)O)c1,210.9
[O]Cc1ccc2c(C(=O)O)c[nH]c2c1,O=C(O)c1c[nH]c2cc(C[O-])ccc12,220.9
O=CC[N]c1cccc(F)c1,O=CC[N-]c1cccc(F)c1,221.2
[CH2]C(=O)C1COC(F)C1,[CH2-]C(=O)C1COC(F)C1,222.2
[CH2]C(=O)OCC(O)CNC(C)=O,[CH2-]C(=O)OCC(O)CNC(C)=O,237.6
CN=C[O],CN=C[O-],255.7
CC(=O)NCC([O])COC(C)=O,CC(=O)NCC([O-])COC(C)=O,275.4
CC(=O)[N]CC(O)COC(C)=O,CC(=O)[N-]CC(O)COC(C)=O,312.8
O=C(O)C1=C[N]c2cc(CO)ccc21,O=C(O)c1c[n-]c2cc(CO)ccc12,316.3
[C]#CCC(=O)N(C)CC=C,[C-]#CCC(=O)N(C)CC=C,319.7
[O]C(=O)c1c[nH]c2cc(CO)ccc12,O=C([O-])c1c[nH]c2cc(CO)ccc12,343.7
Cc1cccc(S(=O)(=O)[N]CC(=O)O)c1,Cc1cccc(S(=O)(=O)[N-]CC(=O)O)c1,376.8
Cc1cccc(S(=O)(=O)NCC([O])=O)c1,Cc1cccc(S(=O)(=O)NCC(=O)[O-])c1,419.6